# Geometry (computed, gas phase, Å, at the energy minimum)

31
C13H17Br
C 2.758 0.565 1.638
C 2.018 0.772 2.944
H -2.483 0.109 -4.829
C -3.008 -0.244 -3.940
C 0.641 -0.367 0.616
C -1.352 -1.426 -2.450
H 1.325 -1.233 3.181
H 1.634 1.790 3.008
H 3.233 -0.419 1.655
H -0.556 0.838 1.941
H -0.942 1.702 -0.246
H 1.091 -1.366 0.645
H -0.871 -0.883 2.072
H -3.846 0.429 -3.764
H 1.357 1.654 0.410
H -2.481 1.737 -2.151
H 3.549 1.306 1.533
C -0.307 -0.331 -0.555
Br 3.271 0.644 4.443
H -3.404 -1.233 -4.161
H 0.079 -2.352 -1.150
C -1.917 0.838 -1.939
C -2.085 -0.282 -2.754
H -1.468 -2.311 -3.062
C -1.044 0.816 -0.859
C -0.076 -0.146 1.950
C -0.477 -1.449 -1.368
H 2.308 0.474 -0.472
C 1.779 0.646 0.467
H 0.379 -0.047 4.069
C 0.895 -0.230 3.127

Structure: Cc1ccc([C@@H]2CC[C@@H](Br)CC2)cc1

31
C8H19NO2Si
H -0.640 1.996 1.206
H -0.729 -1.549 3.561
H 2.457 -2.726 -0.551
C 0.622 -1.078 0.713
C -1.482 -1.579 2.771
H -1.576 -2.614 2.438
C 1.252 1.445 -1.966
C -0.886 1.302 2.008
H -2.436 -1.290 3.216
Si -1.037 -0.435 1.356
H -1.823 1.616 2.471
H -2.434 -1.603 -0.320
H 0.494 -2.124 0.416
H -0.105 1.368 2.768
C -2.347 -0.576 0.038
H 1.333 -1.097 1.545
H 2.278 1.711 -1.714
H 3.957 -1.925 -1.055
N 0.614 0.735 -0.879
O 2.377 -0.691 -0.986
H -3.321 -0.282 0.434
H -1.345 1.959 -1.970
H 3.331 -1.672 0.585
O 0.591 2.649 -2.233
H -1.126 3.424 -2.954
H -2.113 0.063 -0.812
H 1.263 0.812 -2.863
C -0.717 2.446 -2.718
C 1.196 -0.294 -0.423
C 3.056 -1.822 -0.458
H -0.705 1.831 -3.624

Structure: COC/N=C(/C[Si](C)(C)C)OC

31
C8H19NO2Si
H -1.447 0.878 3.488
H 2.547 0.430 1.389
H -1.635 -0.344 -3.493
H -1.705 -3.174 -1.319
C -1.917 -2.219 -0.835
H 1.810 -0.767 -1.039
H 3.651 0.759 0.034
H -0.551 1.502 -1.070
C -1.065 0.722 -0.512
H -2.143 0.862 -0.625
N 0.152 1.497 1.538
H -0.424 -1.609 -3.680
C -0.723 0.796 0.936
O -1.487 -0.067 1.640
Si -0.636 -0.948 -1.304
H 3.438 1.967 1.322
H 1.097 -1.606 0.338
C -0.655 -0.683 -3.152
H 1.430 3.106 1.429
C 2.936 1.202 0.723
H 0.317 2.992 0.051
H -1.931 -2.376 0.243
H 1.312 -2.459 -1.191
H -0.229 -0.381 3.262
C 1.055 -1.496 -0.747
C -1.257 -0.098 3.047
H -1.950 -0.838 3.434
C 0.936 2.416 0.740
H -2.916 -1.904 -1.139
H 0.081 0.065 -3.450
O 1.906 1.776 -0.058

Structure: COC/N=C(\C[Si](C)(C)C)OC